## Torsional profiles of [SiH3]c1ccc([C@@H]2CO2)cc1, computed (isolated molecules, the rest relaxed at each angle, atoms numbered as in the SMILES, hydrogens last, ±0.4 kJ/mol)

C4-C5-C6-C7 angle (degrees)  energy (kJ/mol)
0                            8
30                           2
60                           0
90                           5
120                          9
150                          10
180                          8
210                          2
240                          0
270                          5
300                          9
330                          10